# Calculated enthalpies of homolysis (isolated molecules, 298.15 K, from a machine-learned potential, ±2 kJ/mol)

## OB(O)C1C=CCCC1c1ccccc1

bond: radicals formed; enthalpy of homolysis (kJ/mol)
C-H: OB(O)[C]1C=CCCC1c1ccccc1 + hydrogen atom, [H]; 329
C-H: OB(O)C1C=C[CH]CC1c1ccccc1 + hydrogen atom, [H]; 355
C-H: OB(O)C1C=CCC[C]1c1ccccc1 + hydrogen atom, [H]; 363
C-B: O[B]O + [CH]1C=CCCC1c1ccccc1; 363
C-H: OB(O)C1C=CC[CH]C1c1ccccc1 + hydrogen atom, [H]; 420
C-C: OB(O)C1[CH]CCC=C1 + phenyl radical, [c]1ccccc1; 422
C-H: OB(O)C1[C]=CCCC1c1ccccc1 + hydrogen atom, [H]; 458
C-H: OB(O)C1C=[C]CCC1c1ccccc1 + hydrogen atom, [H]; 458
C-H: OB(O)C1C=CCCC1c1[c]cccc1 + hydrogen atom, [H]; 472
C-H: OB(O)C1C=CCCC1c1cc[c]cc1 + hydrogen atom, [H]; 473
C-H: OB(O)C1C=CCCC1c1c[c]ccc1 + hydrogen atom, [H]; 474
O-H: [O]B(O)C1C=CCCC1c1ccccc1 + hydrogen atom, [H]; 476
B-O: hydroxyl radical, [OH] + O[B]C1C=CCCC1c1ccccc1; 629

## OC1C=CCCC1

C-H: O[C]1C=CCCC1 + hydrogen atom, [H]; 332
C-O: hydroxyl radical, [OH] + [CH]1C=CCCC1; 334
C-H: OC1C=C[CH]CC1 + hydrogen atom, [H]; 351
C-H: OC1C=CC[CH]C1 + hydrogen atom, [H]; 413
C-H: OC1[CH]CCC=C1 + hydrogen atom, [H]; 416
O-H: [O]C1C=CCCC1 + hydrogen atom, [H]; 441
C-H: OC1C=[C]CCC1 + hydrogen atom, [H]; 455
C-H: OC1[C]=CCCC1 + hydrogen atom, [H]; 460

## OC1C=CCCC1Oc1ccccc1

C-O: OC1[CH]CCC=C1 + phenoxy radical, [O]c1ccccc1; 291
C-H: O[C]1C=CCCC1Oc1ccccc1 + hydrogen atom, [H]; 338
C-O: hydroxyl radical, [OH] + [CH]1C=CCCC1Oc1ccccc1; 342
C-H: OC1C=C[CH]CC1Oc1ccccc1 + hydrogen atom, [H]; 352
C-H: OC1C=CCC[C]1Oc1ccccc1 + hydrogen atom, [H]; 407
C-H: OC1C=CC[CH]C1Oc1ccccc1 + hydrogen atom, [H]; 415
C-O: [O]C1CCC=CC1O + phenyl radical, [c]1ccccc1; 427
O-H: [O]C1C=CCCC1Oc1ccccc1 + hydrogen atom, [H]; 449
C-H: OC1C=[C]CCC1Oc1ccccc1 + hydrogen atom, [H]; 459
C-H: OC1[C]=CCCC1Oc1ccccc1 + hydrogen atom, [H]; 467
C-H: OC1C=CCCC1Oc1[c]cccc1 + hydrogen atom, [H]; 471
C-H: OC1C=CCCC1Oc1c[c]ccc1 + hydrogen atom, [H]; 471
C-H: OC1C=CCCC1Oc1cc[c]cc1 + hydrogen atom, [H]; 476

## OC1CCC=CC1C(F)(F)F

C-H: OC1CCC=C[C]1C(F)(F)F + hydrogen atom, [H]; 349
C-C: OC1[CH]C=CCC1 + F[C](F)F; 351
C-H: OC1C[CH]C=CC1C(F)(F)F + hydrogen atom, [H]; 354
C-H: O[C]1CCC=CC1C(F)(F)F + hydrogen atom, [H]; 394
C-O: hydroxyl radical, [OH] + FC(F)(F)C1[CH]CCC=C1; 395
C-H: OC1[CH]CC=CC1C(F)(F)F + hydrogen atom, [H]; 416
O-H: [O]C1CCC=CC1C(F)(F)F + hydrogen atom, [H]; 443
C-H: OC1CC[C]=CC1C(F)(F)F + hydrogen atom, [H]; 459
C-H: OC1CCC=[C]C1C(F)(F)F + hydrogen atom, [H]; 463
C-F: OC1CCC=CC1[C](F)F + fluorine atom, [F]; 527

## OCC1C=CCCC1C1CCC1

C-C: [CH2]O + [CH]1C=CCCC1C1CCC1; 295
C-H: OC[C]1C=CCCC1C1CCC1 + hydrogen atom, [H]; 350
C-H: OCC1C=C[CH]CC1C1CCC1 + hydrogen atom, [H]; 350
C-C: OCC1[CH]CCC=C1 + [CH]1CCC1; 376
C-H: O[CH]C1C=CCCC1C1CCC1 + hydrogen atom, [H]; 396
C-O: hydroxyl radical, [OH] + [CH2]C1C=CCCC1C1CCC1; 398
C-H: OCC1C=CCC[C]1C1CCC1 + hydrogen atom, [H]; 403
C-H: OCC1C=CCCC1[C]1CCC1 + hydrogen atom, [H]; 410
C-H: OCC1C=CC[CH]C1C1CCC1 + hydrogen atom, [H]; 414
C-H: OCC1C=CCCC1C1C[CH]C1 + hydrogen atom, [H]; 419
C-H: OCC1C=CCCC1C1[CH]CC1 + hydrogen atom, [H]; 421
O-H: [O]CC1C=CCCC1C1CCC1 + hydrogen atom, [H]; 441
C-H: OCC1[C]=CCCC1C1CCC1 + hydrogen atom, [H]; 456
C-H: OCC1C=[C]CCC1C1CCC1 + hydrogen atom, [H]; 456

## OCC1C=CCCC1CF

C-C: [CH2]O + FCC1[CH]C=CCC1; 297
C-H: OC[C]1C=CCCC1CF + hydrogen atom, [H]; 351
C-H: OCC1C=C[CH]CC1CF + hydrogen atom, [H]; 354
C-C: OCC1[CH]CCC=C1 + [CH2]F; 383
C-H: O[CH]C1C=CCCC1CF + hydrogen atom, [H]; 397
C-O: hydroxyl radical, [OH] + [CH2]C1C=CCCC1CF; 399
C-H: OCC1C=CCC[C]1CF + hydrogen atom, [H]; 405
C-H: OCC1C=CC[CH]C1CF + hydrogen atom, [H]; 415
C-H: OCC1C=CCCC1[CH]F + hydrogen atom, [H]; 417
O-H: [O]CC1C=CCCC1CF + hydrogen atom, [H]; 443
C-H: OCC1[C]=CCCC1CF + hydrogen atom, [H]; 457
C-H: OCC1C=[C]CCC1CF + hydrogen atom, [H]; 457
C-F: [CH2]C1CCC=CC1CO + fluorine atom, [F]; 474

## OCC1CC=CCC1

C-H: OCC1C[CH]C=CC1 + hydrogen atom, [H]; 351
C-H: OCC1[CH]C=CCC1 + hydrogen atom, [H]; 352
C-C: [CH2]O + [CH]1CC=CCC1; 359
C-O: hydroxyl radical, [OH] + [CH2]C1CC=CCC1; 394
C-H: O[CH]C1CC=CCC1 + hydrogen atom, [H]; 399
C-H: OC[C]1CC=CCC1 + hydrogen atom, [H]; 407
C-H: OCC1[CH]CC=CC1 + hydrogen atom, [H]; 413
O-H: [O]CC1CC=CCC1 + hydrogen atom, [H]; 437
C-H: OCC1C[C]=CCC1 + hydrogen atom, [H]; 457
C-H: OCC1CC=[C]CC1 + hydrogen atom, [H]; 458

## OCC1CCC=CC1F

C-H: OCC1C[CH]C=CC1F + hydrogen atom, [H]; 352
C-H: OCC1CCC=C[C]1F + hydrogen atom, [H]; 354
C-C: [CH2]O + FC1[CH]CCC=C1; 364
C-H: O[CH]C1CCC=CC1F + hydrogen atom, [H]; 393
C-O: hydroxyl radical, [OH] + [CH2]C1CCC=CC1F; 396
C-H: OC[C]1CCC=CC1F + hydrogen atom, [H]; 408
C-H: OCC1[CH]CC=CC1F + hydrogen atom, [H]; 413
C-F: OCC1[CH]C=CCC1 + fluorine atom, [F]; 415
O-H: [O]CC1CCC=CC1F + hydrogen atom, [H]; 439
C-H: OCC1CC[C]=CC1F + hydrogen atom, [H]; 458
C-H: OCC1CCC=[C]C1F + hydrogen atom, [H]; 464